Effects of one substituent, computed (gas phase, 298.15 K, ±0.02 eV):

Bond dissociation enthalpy

substituent: molecule | product | bond dissociation enthalpy (eV)
vinyl: C=CCC(N)Cc1ccccc1 | C=C[CH]C(N)Cc1ccccc1 + [H] | 3.754
phenyl: NC(Cc1ccccc1)Cc1ccccc1 | NC([CH]c1ccccc1)Cc1ccccc1 + [H] | 3.880
ethynyl: C#CCC(N)Cc1ccccc1 | C#C[CH]C(N)Cc1ccccc1 + [H] | 3.905
amino: NCC(N)Cc1ccccc1 | N[CH]C(N)Cc1ccccc1 + [H] | 3.969
acetamido: CC(=O)NCC(N)Cc1ccccc1 | CC(=O)N[CH]C(N)Cc1ccccc1 + [H] | 4.006
formyl: NC(CC=O)Cc1ccccc1 | NC([CH]C=O)Cc1ccccc1 + [H] | 4.037
methylthio: CSCC(N)Cc1ccccc1 | CS[CH]C(N)Cc1ccccc1 + [H] | 4.044
mercapto: NC(CS)Cc1ccccc1 | NC([CH]S)Cc1ccccc1 + [H] | 4.044
dimethylamino: CN(C)CC(N)Cc1ccccc1 | CN(C)[CH]C(N)Cc1ccccc1 + [H] | 4.051
cyano: N#CCC(N)Cc1ccccc1 | N#C[CH]C(N)Cc1ccccc1 + [H] | 4.074
hydroxy: NC(CO)Cc1ccccc1 | NC([CH]O)Cc1ccccc1 + [H] | 4.098
acetyl: CC(=O)CC(N)Cc1ccccc1 | CC(=O)[CH]C(N)Cc1ccccc1 + [H] | 4.104
carbamoyl: NC(=O)CC(N)Cc1ccccc1 | NC(=O)[CH]C(N)Cc1ccccc1 + [H] | 4.167
methoxycarbonyl: COC(=O)CC(N)Cc1ccccc1 | COC(=O)[CH]C(N)Cc1ccccc1 + [H] | 4.173
carboxy: NC(CC(=O)O)Cc1ccccc1 | NC([CH]C(=O)O)Cc1ccccc1 + [H] | 4.185
methoxy: COCC(N)Cc1ccccc1 | CO[CH]C(N)Cc1ccccc1 + [H] | 4.188
nitro: NC(Cc1ccccc1)C[N+](=O)[O-] | NC([CH][N+](=O)[O-])Cc1ccccc1 + [H] | 4.202
tert-butyl: CC(C)(C)CC(N)Cc1ccccc1 | CC(C)(C)[CH]C(N)Cc1ccccc1 + [H] | 4.253
cyclopropyl: NC(Cc1ccccc1)CC1CC1 | NC([CH]C1CC1)Cc1ccccc1 + [H] | 4.266
acetoxy: CC(=O)OCC(N)Cc1ccccc1 | CC(=O)O[CH]C(N)Cc1ccccc1 + [H] | 4.272
chloro: NC(CCl)Cc1ccccc1 | NC([CH]Cl)Cc1ccccc1 + [H] | 4.274
benzyl: NC(CCc1ccccc1)Cc1ccccc1 | NC([CH]Cc1ccccc1)Cc1ccccc1 + [H] | 4.281
ethyl: CCCC(N)Cc1ccccc1 | CC[CH]C(N)Cc1ccccc1 + [H] | 4.300
bromo: NC(CBr)Cc1ccccc1 | NC([CH]Br)Cc1ccccc1 + [H] | 4.304
methyl: CCC(N)Cc1ccccc1 | C[CH]C(N)Cc1ccccc1 + [H] | 4.309
isopropyl: CC(C)CC(N)Cc1ccccc1 | CC(C)[CH]C(N)Cc1ccccc1 + [H] | 4.315
aminomethyl: NCCC(N)Cc1ccccc1 | NC[CH]C(N)Cc1ccccc1 + [H] | 4.315
hydroxymethyl: NC(CCO)Cc1ccccc1 | NC([CH]CO)Cc1ccccc1 + [H] | 4.341
methylsulfonyl: CS(=O)(=O)CC(N)Cc1ccccc1 | CS(=O)(=O)[CH]C(N)Cc1ccccc1 + [H] | 4.378
fluoro: NC(CF)Cc1ccccc1 | NC([CH]F)Cc1ccccc1 + [H] | 4.379
H: CC(N)Cc1ccccc1 | [CH2]C(N)Cc1ccccc1 + [H] | 4.448
trifluoromethyl: NC(Cc1ccccc1)CC(F)(F)F | NC([CH]C(F)(F)F)Cc1ccccc1 + [H] | 4.458

Deprotonation enthalpy

substituent: molecule | product | deprotonation enthalpy (eV)
nitro: COC(=O)c1ccc2c([N+](=O)[O-])c[nH]c2c1 | COC(=O)c1ccc2c([N+](=O)[O-])c[n-]c2c1 | 13.975
methylsulfonyl: COC(=O)c1ccc2c(S(C)(=O)=O)c[nH]c2c1 | COC(=O)c1ccc2c(S(C)(=O)=O)c[n-]c2c1 | 14.130
cyano: COC(=O)c1ccc2c(C#N)c[nH]c2c1 | COC(=O)c1ccc2c(C#N)c[n-]c2c1 | 14.134
formyl: COC(=O)c1ccc2c(C=O)c[nH]c2c1 | COC(=O)c1ccc2c(C=O)c[n-]c2c1 | 14.255
carboxy: COC(=O)c1ccc2c(C(=O)O)c[nH]c2c1 | COC(=O)c1ccc2c(C(=O)O)c[n-]c2c1 | 14.326
acetyl: COC(=O)c1ccc2c(C(C)=O)c[nH]c2c1 | COC(=O)c1ccc2c(C(C)=O)c[n-]c2c1 | 14.339
trifluoromethyl: COC(=O)c1ccc2c(C(F)(F)F)c[nH]c2c1 | COC(=O)c1ccc2c(C(F)(F)F)c[n-]c2c1 | 14.347
carbamoyl: COC(=O)c1ccc2c(C(N)=O)c[nH]c2c1 | COC(=O)c1ccc2c(C(N)=O)c[n-]c2c1 | 14.385
methoxycarbonyl: COC(=O)c1ccc2c(C(=O)OC)c[nH]c2c1 | COC(=O)c1ccc2c(C(=O)OC)c[n-]c2c1 | 14.391
bromo: COC(=O)c1ccc2c(Br)c[nH]c2c1 | COC(=O)c1ccc2c(Br)c[n-]c2c1 | 14.494
ethynyl: C#Cc1c[nH]c2cc(C(=O)OC)ccc12 | C#Cc1c[n-]c2cc(C(=O)OC)ccc12 | 14.501
acetamido: COC(=O)c1ccc2c(NC(C)=O)c[nH]c2c1 | COC(=O)c1ccc2c(NC(C)=O)c[n-]c2c1 | 14.509
chloro: COC(=O)c1ccc2c(Cl)c[nH]c2c1 | COC(=O)c1ccc2c(Cl)c[n-]c2c1 | 14.527
mercapto: COC(=O)c1ccc2c(S)c[nH]c2c1 | COC(=O)c1ccc2c(S)c[n-]c2c1 | 14.553
methylthio: COC(=O)c1ccc2c(SC)c[nH]c2c1 | COC(=O)c1ccc2c(SC)c[n-]c2c1 | 14.574
acetoxy: COC(=O)c1ccc2c(OC(C)=O)c[nH]c2c1 | COC(=O)c1ccc2c(OC(C)=O)c[n-]c2c1 | 14.597
vinyl: C=Cc1c[nH]c2cc(C(=O)OC)ccc12 | C=Cc1c[n-]c2cc(C(=O)OC)ccc12 | 14.610
hydroxymethyl: COC(=O)c1ccc2c(CO)c[nH]c2c1 | COC(=O)c1ccc2c(CO)c[n-]c2c1 | 14.633
fluoro: COC(=O)c1ccc2c(F)c[nH]c2c1 | COC(=O)c1ccc2c(F)c[n-]c2c1 | 14.645
aminomethyl: COC(=O)c1ccc2c(CN)c[nH]c2c1 | COC(=O)c1ccc2c(CN)c[n-]c2c1 | 14.734
tert-butyl: COC(=O)c1ccc2c(C(C)(C)C)c[nH]c2c1 | COC(=O)c1ccc2c(C(C)(C)C)c[n-]c2c1 | 14.827
cyclopropyl: COC(=O)c1ccc2c(C3CC3)c[nH]c2c1 | COC(=O)c1ccc2c(C3CC3)c[n-]c2c1 | 14.829
H: COC(=O)c1ccc2cc[nH]c2c1 | COC(=O)c1ccc2cc[n-]c2c1 | 14.835
isopropyl: COC(=O)c1ccc2c(C(C)C)c[nH]c2c1 | COC(=O)c1ccc2c(C(C)C)c[n-]c2c1 | 14.836
ethyl: CCc1c[nH]c2cc(C(=O)OC)ccc12 | CCc1c[n-]c2cc(C(=O)OC)ccc12 | 14.858
dimethylamino: COC(=O)c1ccc2c(N(C)C)c[nH]c2c1 | COC(=O)c1ccc2c(N(C)C)c[n-]c2c1 | 14.860
methoxy: COC(=O)c1ccc2c(OC)c[nH]c2c1 | COC(=O)c1ccc2c(OC)c[n-]c2c1 | 14.867
methyl: COC(=O)c1ccc2c(C)c[nH]c2c1 | COC(=O)c1ccc2c(C)c[n-]c2c1 | 14.887
amino: COC(=O)c1ccc2c(N)c[nH]c2c1 | COC(=O)c1ccc2c(N)c[n-]c2c1 | 14.905

Proton affinity

substituent: molecule | product | proton affinity (eV)
cyano: C#CN1CCC(C#N)C1 | C#C[NH+]1CCC(C#N)C1 | 8.800
trifluoromethyl: C#CN1CCC(C(F)(F)F)C1 | C#C[NH+]1CCC(C(F)(F)F)C1 | 8.950
nitro: C#CN1CCC([N+](=O)[O-])C1 | C#C[NH+]1CCC([N+](=O)[O-])C1 | 8.970
fluoro: C#CN1CCC(F)C1 | C#C[NH+]1CCC(F)C1 | 9.007
chloro: C#CN1CCC(Cl)C1 | C#C[NH+]1CCC(Cl)C1 | 9.050
bromo: C#CN1CCC(Br)C1 | C#C[NH+]1CCC(Br)C1 | 9.072
H: C#CN1CCCC1 | C#C[NH+]1CCCC1 | 9.153
ethynyl: C#CC1CCN(C#C)C1 | C#CC1CC[NH+](C#C)C1 | 9.180
mercapto: C#CN1CCC(S)C1 | C#C[NH+]1CCC(S)C1 | 9.192
methyl: C#CN1CCC(C)C1 | C#C[NH+]1CCC(C)C1 | 9.203
ethyl: C#CN1CCC(CC)C1 | C#C[NH+]1CCC(CC)C1 | 9.229
isopropyl: C#CN1CCC(C(C)C)C1 | C#C[NH+]1CCC(C(C)C)C1 | 9.242
cyclopropyl: C#CN1CCC(C2CC2)C1 | C#C[NH+]1CCC(C2CC2)C1 | 9.248
vinyl: C#CN1CCC(C=C)C1 | C#C[NH+]1CCC(C=C)C1 | 9.255
hydroxy: C#CN1CCC(O)C1 | C#C[NH+]1CCC(O)C1 | 9.259
methylsulfonyl: C#CN1CCC(S(C)(=O)=O)C1 | C#C[NH+]1CCC(S(C)(=O)=O)C1 | 9.262
formyl: C#CN1CCC(C=O)C1 | C#C[NH+]1CCC(C=O)C1 | 9.267
phenyl: C#CN1CCC(c2ccccc2)C1 | C#C[NH+]1CCC(c2ccccc2)C1 | 9.317
tert-butyl: C#CN1CCC(C(C)(C)C)C1 | C#C[NH+]1CCC(C(C)(C)C)C1 | 9.322
methylthio: C#CN1CCC(SC)C1 | C#C[NH+]1CCC(SC)C1 | 9.339
methoxy: C#CN1CCC(OC)C1 | C#C[NH+]1CCC(OC)C1 | 9.340
carboxy: C#CN1CCC(C(=O)O)C1 | C#C[NH+]1CCC(C(=O)O)C1 | 9.353
dimethylamino: C#CN1CCC(N(C)C)C1 | C#C[NH+]1CCC(N(C)C)C1 | 9.440
acetoxy: C#CN1CCC(OC(C)=O)C1 | C#C[NH+]1CCC(OC(C)=O)C1 | 9.461
amino: C#CN1CCC(N)C1 | C#C[NH+]1CCC(N)C1 | 9.479
acetyl: C#CN1CCC(C(C)=O)C1 | C#C[NH+]1CCC(C(C)=O)C1 | 9.481
methoxycarbonyl: C#CN1CCC(C(=O)OC)C1 | C#C[NH+]1CCC(C(=O)OC)C1 | 9.483
benzyl: C#CN1CCC(Cc2ccccc2)C1 | C#C[NH+]1CCC(Cc2ccccc2)C1 | 9.558
hydroxymethyl: C#CN1CCC(CO)C1 | C#C[NH+]1CCC(CO)C1 | 9.597
carbamoyl: C#CN1CCC(C(N)=O)C1 | C#C[NH+]1CCC(C(N)=O)C1 | 9.614
aminomethyl: C#CN1CCC(CN)C1 | C#C[NH+]1CCC(CN)C1 | 9.803
acetamido: C#CN1CCC(NC(C)=O)C1 | C#C[NH+]1CCC(NC(C)=O)C1 | 9.831